Bond dissociation enthalpies (computed, isolated molecules, 298.15 K, ±0.02 eV):

CC(O)CP(=O)(O)O

{"bond": "O-P", "radicals_formed": "CC(O)C[P](=O)O + hydroxyl radical, [OH]", "bond_dissociation_enthalpy_ev": 5.294}
{"bond": "O-H", "radicals_formed": "CC(O)CP([O])(=O)O + hydrogen atom, [H]", "bond_dissociation_enthalpy_ev": 4.998}
{"bond": "O-H", "radicals_formed": "CC([O])CP(=O)(O)O + hydrogen atom, [H]", "bond_dissociation_enthalpy_ev": 4.657}
{"bond": "C-H", "radicals_formed": "[CH2]C(O)CP(=O)(O)O + hydrogen atom, [H]", "bond_dissociation_enthalpy_ev": 4.442}
{"bond": "C-H", "radicals_formed": "CC(O)[CH]P(=O)(O)O + hydrogen atom, [H]", "bond_dissociation_enthalpy_ev": 4.405}
{"bond": "C-O", "radicals_formed": "C[CH]CP(=O)(O)O + hydroxyl radical, [OH]", "bond_dissociation_enthalpy_ev": 4.195}
{"bond": "C-P", "radicals_formed": "[CH2]C(C)O + O=[P](O)O", "bond_dissociation_enthalpy_ev": 4.131}
{"bond": "C-H", "radicals_formed": "C[C](O)CP(=O)(O)O + hydrogen atom, [H]", "bond_dissociation_enthalpy_ev": 4.091}
{"bond": "C-C", "radicals_formed": "C[CH]O + [CH2]P(=O)(O)O", "bond_dissociation_enthalpy_ev": 3.874}
{"bond": "C-C", "radicals_formed": "methyl radical, [CH3] + O=P(O)(O)C[CH]O", "bond_dissociation_enthalpy_ev": 3.716}

CCC(O)CC(=O)O

{"bond": "O-H", "radicals_formed": "CCC(O)CC([O])=O + hydrogen atom, [H]", "bond_dissociation_enthalpy_ev": 4.824}
{"bond": "C-O", "radicals_formed": "CCC(O)C[C]=O + hydroxyl radical, [OH]", "bond_dissociation_enthalpy_ev": 4.787}
{"bond": "O-H", "radicals_formed": "CCC([O])CC(=O)O + hydrogen atom, [H]", "bond_dissociation_enthalpy_ev": 4.699}
{"bond": "C-H", "radicals_formed": "[CH2]CC(O)CC(=O)O + hydrogen atom, [H]", "bond_dissociation_enthalpy_ev": 4.408}
{"bond": "C-H", "radicals_formed": "C[CH]C(O)CC(=O)O + hydrogen atom, [H]", "bond_dissociation_enthalpy_ev": 4.347}
{"bond": "C-O", "radicals_formed": "CC[CH]CC(=O)O + hydroxyl radical, [OH]", "bond_dissociation_enthalpy_ev": 4.255}
{"bond": "C-H", "radicals_formed": "CCC(O)[CH]C(=O)O + hydrogen atom, [H]", "bond_dissociation_enthalpy_ev": 4.185}
{"bond": "C-C", "radicals_formed": "[CH2]C(O)CC + O=[C]O", "bond_dissociation_enthalpy_ev": 4.156}
{"bond": "C-H", "radicals_formed": "CC[C](O)CC(=O)O + hydrogen atom, [H]", "bond_dissociation_enthalpy_ev": 4.087}
{"bond": "C-C", "radicals_formed": "methyl radical, [CH3] + [CH2]C(O)CC(=O)O", "bond_dissociation_enthalpy_ev": 3.945}
{"bond": "C-C", "radicals_formed": "ethyl radical, [CH2]C + O=C(O)C[CH]O", "bond_dissociation_enthalpy_ev": 3.750}
{"bond": "C-C", "radicals_formed": "CC[CH]O + [CH2]C(=O)O", "bond_dissociation_enthalpy_ev": 3.722}

CCC(O)CC(=O)OC

{"bond": "O-H", "radicals_formed": "CCC([O])CC(=O)OC + hydrogen atom, [H]", "bond_dissociation_enthalpy_ev": 4.664}
{"bond": "C-H", "radicals_formed": "[CH2]CC(O)CC(=O)OC + hydrogen atom, [H]", "bond_dissociation_enthalpy_ev": 4.371}
{"bond": "C-O", "radicals_formed": "CCC(O)C[C]=O + methoxy radical, C[O]", "bond_dissociation_enthalpy_ev": 4.365}
{"bond": "C-H", "radicals_formed": "C[CH]C(O)CC(=O)OC + hydrogen atom, [H]", "bond_dissociation_enthalpy_ev": 4.316}
{"bond": "C-H", "radicals_formed": "[CH2]OC(=O)CC(O)CC + hydrogen atom, [H]", "bond_dissociation_enthalpy_ev": 4.314}
{"bond": "C-O", "radicals_formed": "CC[CH]CC(=O)OC + hydroxyl radical, [OH]", "bond_dissociation_enthalpy_ev": 4.229}
{"bond": "C-H", "radicals_formed": "CCC(O)[CH]C(=O)OC + hydrogen atom, [H]", "bond_dissociation_enthalpy_ev": 4.171}
{"bond": "C-C", "radicals_formed": "[CH2]C(O)CC + CO[C]=O", "bond_dissociation_enthalpy_ev": 4.164}
{"bond": "C-H", "radicals_formed": "CC[C](O)CC(=O)OC + hydrogen atom, [H]", "bond_dissociation_enthalpy_ev": 4.042}
{"bond": "C-C", "radicals_formed": "methyl radical, [CH3] + [CH2]C(O)CC(=O)OC", "bond_dissociation_enthalpy_ev": 3.908}
{"bond": "C-O", "radicals_formed": "CCC(O)CC([O])=O + methyl radical, [CH3]", "bond_dissociation_enthalpy_ev": 3.842}
{"bond": "C-C", "radicals_formed": "ethyl radical, [CH2]C + COC(=O)C[CH]O", "bond_dissociation_enthalpy_ev": 3.705}
{"bond": "C-C", "radicals_formed": "CC[CH]O + [CH2]C(=O)OC", "bond_dissociation_enthalpy_ev": 3.693}

CCC(O)CC(N)=O

{"bond": "N-H", "radicals_formed": "CCC(O)CC([NH])=O + hydrogen atom, [H]", "bond_dissociation_enthalpy_ev": 4.941}
{"bond": "O-H", "radicals_formed": "CCC([O])CC(N)=O + hydrogen atom, [H]", "bond_dissociation_enthalpy_ev": 4.685}
{"bond": "C-H", "radicals_formed": "[CH2]CC(O)CC(N)=O + hydrogen atom, [H]", "bond_dissociation_enthalpy_ev": 4.393}
{"bond": "C-H", "radicals_formed": "C[CH]C(O)CC(N)=O + hydrogen atom, [H]", "bond_dissociation_enthalpy_ev": 4.359}
{"bond": "C-N", "radicals_formed": "CCC(O)C[C]=O + amino radical, [NH2]", "bond_dissociation_enthalpy_ev": 4.350}
{"bond": "C-O", "radicals_formed": "CC[CH]CC(N)=O + hydroxyl radical, [OH]", "bond_dissociation_enthalpy_ev": 4.325}
{"bond": "C-H", "radicals_formed": "CCC(O)[CH]C(N)=O + hydrogen atom, [H]", "bond_dissociation_enthalpy_ev": 4.188}
{"bond": "C-H", "radicals_formed": "CC[C](O)CC(N)=O + hydrogen atom, [H]", "bond_dissociation_enthalpy_ev": 4.050}
{"bond": "C-C", "radicals_formed": "[CH2]C(O)CC + N[C]=O", "bond_dissociation_enthalpy_ev": 3.946}
{"bond": "C-C", "radicals_formed": "methyl radical, [CH3] + [CH2]C(O)CC(N)=O", "bond_dissociation_enthalpy_ev": 3.939}
{"bond": "C-C", "radicals_formed": "CC[CH]O + [CH2]C(N)=O", "bond_dissociation_enthalpy_ev": 3.770}
{"bond": "C-C", "radicals_formed": "ethyl radical, [CH2]C + NC(=O)C[CH]O", "bond_dissociation_enthalpy_ev": 3.710}